# Acidities, calculated (gas phase, 298.15 K, from a machine-learned potential, ±2 kJ/mol)

## COCNC(=O)Cc1ccc(C)cc1

| ion formed | atom | deprotonation enthalpy (kJ/mol) |
| --- | --- | --- |
| COC[N-]C(=O)Cc1ccc(C)cc1 | N | 1482.0 |
| COCNC(=O)[CH-]c1ccc(C)cc1 | C | 1499.8 |

## CC(C)(C)C1CC(Cl)C(=O)O1

| ion formed | atom | deprotonation enthalpy (kJ/mol) |
| --- | --- | --- |
| CC(C)(C)C1C[C-](Cl)C(=O)O1 | C | 1500.2 |

## Cc1cccc(C(=O)NCF)c1

| ion formed | atom | deprotonation enthalpy (kJ/mol) |
| --- | --- | --- |
| Cc1cccc(C(=O)[N-]CF)c1 | N | 1450.3 |

## CC(C)(C)CNC(=O)C(N)N

| ion formed | atom | deprotonation enthalpy (kJ/mol) |
| --- | --- | --- |
| CC(C)(C)C[N-]C(=O)C(N)N | N | 1483.3 |
| CC(C)(C)CNC(=O)C([NH-])N | N | 1568.8 |
| CC(C)(C)CNC(=O)[C-](N)N | C | 1583.8 |

## CSc1c[nH]c(C(=O)O)n1

| ion formed | atom | deprotonation enthalpy (kJ/mol) |
| --- | --- | --- |
| CSc1c[n-]c(C(=O)O)n1 | N | 1376.4 |
| CSc1c[nH]c(C(=O)[O-])n1 | O | 1397.7 |

## C=CC(O)CN

| ion formed | atom | deprotonation enthalpy (kJ/mol) |
| --- | --- | --- |
| C=CC([O-])CN | O | 1542.7 |

## C#CCC1=NCCO1

| ion formed | atom | deprotonation enthalpy (kJ/mol) |
| --- | --- | --- |
| [C-]#CCC1=NCCO1 | C | 1578.5 |

## NCc1ccnc(CC(=O)O)n1

| ion formed | atom | deprotonation enthalpy (kJ/mol) |
| --- | --- | --- |
| NCc1ccnc([CH-]C(=O)O)n1 | C | 1406.1 |
| NCc1ccnc(CC(=O)[O-])n1 | O | 1420.9 |
| [NH-]Cc1ccnc(CC(=O)O)n1 | N | 1559.3 |